# Calculated geometry (gas phase, Å, at the energy minimum)

## C=C[C@H](O)[C@H]1CC[C@H](C(=O)N[C@H]2Cc3scnc32)C[C@@H]1OC, C16H22N2O3S

44
C=C[C@H](O)[C@H]1CC[C@H](C(=O)N[C@H]2Cc3scnc32)C[C@@H]1OC C16H22N2O3S
C 3.2553 3.9565 -2.9534
C 2.4293 2.9518 -3.2328
C 1.0294 2.8246 -2.7187
O 0.7580 3.8943 -1.8203
C 0.8002 1.4603 -2.0520
C 1.7734 1.1866 -0.9080
C 1.5471 -0.1936 -0.3041
C 0.1056 -0.3585 0.1710
C -0.1304 -1.7710 0.6638
O 0.1061 -2.7526 -0.0212
N -0.6463 -1.8905 1.9154
C -0.9430 -3.1867 2.4622
C 0.2810 -4.0188 3.0369
C -0.4412 -3.9199 4.3715
S -0.7185 -4.2461 6.0222
C -2.2027 -3.3282 5.8846
N -2.4882 -2.8289 4.7111
C -1.4665 -3.1903 3.8800
C -0.8712 -0.0632 -0.9711
C -0.6284 1.3277 -1.5416
O -1.5006 1.6369 -2.6178
C -2.8538 1.7574 -2.2374
H 2.9423 4.7651 -2.3102
H 4.2528 3.9853 -3.3669
H 2.7540 2.1439 -3.8802
H 0.3471 2.8858 -3.5703
H -0.1856 4.0578 -1.8516
H 0.9397 0.6983 -2.8281
H 1.6467 1.9604 -0.1458
H 2.7984 1.2708 -1.2684
H 2.2345 -0.3625 0.5272
H 1.7464 -0.9682 -1.0474
H -0.0834 0.3477 0.9871
H -0.7912 -1.0750 2.4823
H -1.5192 -3.7643 1.7413
H 1.2257 -3.4846 2.9720
H 0.3809 -5.0174 2.6193
H -2.8245 -3.1971 6.7565
H -1.8956 -0.1532 -0.6056
H -0.7324 -0.8064 -1.7591
H -0.7845 2.0676 -0.7411
H -3.2999 0.7929 -1.9885
H -2.9614 2.4264 -1.3770
H -3.3855 2.1789 -3.0859

Rotational constants (GHz): 0.624, 0.087, 0.083

## C=C[C@H](O)CC(=C)C[C@@H](c1nc(F)nn1C(F)(F)F)N(O)C(C)C, C14H20F4N4O2

44
C=C[C@H](O)CC(=C)C[C@@H](c1nc(F)nn1C(F)(F)F)N(O)C(C)C C14H20F4N4O2
C -1.7594 0.7597 5.3460
C -1.5965 0.8260 4.0274
C -0.9489 -0.2366 3.1966
O -0.6241 -1.3431 4.0159
C 0.2991 0.3145 2.4976
C 0.9676 -0.7271 1.6422
C 2.1771 -1.2068 1.9498
C 0.2133 -1.2533 0.4491
C -0.1015 -0.1603 -0.5835
C 1.0849 0.7053 -0.8813
N 1.1627 1.9541 -0.4663
C 2.3584 2.3507 -0.9428
F 2.8057 3.5588 -0.7320
N 3.0516 1.4833 -1.6246
N 2.2279 0.3919 -1.5598
C 2.5887 -0.7403 -2.3640
F 2.0692 -0.6486 -3.5823
F 2.1530 -1.8575 -1.8089
F 3.8972 -0.8012 -2.4741
N -0.6076 -0.7393 -1.8317
O -1.7953 -1.4598 -1.4582
C -1.0192 0.2804 -2.8225
C -2.0998 1.2378 -2.3349
C -1.4320 -0.4289 -4.0995
H -2.2297 1.5684 5.8853
H -1.4284 -0.1050 5.9009
H -1.9379 1.6948 3.4756
H -1.6702 -0.5489 2.4286
H 0.0607 -1.8475 3.5681
H 0.9917 0.6635 3.2645
H 0.0143 1.1799 1.8941
H 2.6510 -1.9681 1.3442
H 2.7206 -0.8398 2.8100
H 0.7814 -2.0494 -0.0248
H -0.7433 -1.6725 0.7603
H -0.8316 0.5249 -0.1430
H -1.6036 -2.3532 -1.7528
H -0.1085 0.8476 -3.0300
H -2.9794 0.6841 -2.0110
H -2.3920 1.8954 -3.1523
H -1.7548 1.8682 -1.5167
H -1.6019 0.3000 -4.8903
H -2.3563 -0.9835 -3.9460
H -0.6544 -1.1187 -4.4230

Rotational constants (GHz): 0.306, 0.162, 0.144